# Bonds broken and formed (calculated, isolated molecules, 298.15 K, bond dissociation enthalpies in kcal/mol, ±0.6 kcal/mol)

COC(c1ccccc1)S(C)=O + chlorine (ClCl) → COC(c1cccc(Cl)c1)S(C)=O + hydrogen chloride (Cl); broken C-H in COC(c1ccccc1)S(C)=O 112.7, Cl-Cl in chlorine (ClCl) 57.8; formed C-Cl in COC(c1cccc(Cl)c1)S(C)=O 96.7, H-Cl in hydrogen chloride (Cl) 103.0; ΔH 170.5 - 199.7 = -29.2 kcal/mol

CC(=O)Oc1ccnc(C#N)n1 + water (O) → methanol (CO) + N#Cc1nccc(OC=O)n1; broken C-C in CC(=O)Oc1ccnc(C#N)n1 94.0, O-H in water (O) 118.6; formed C-O in methanol (CO) 91.8, C-H in N#Cc1nccc(OC=O)n1 98.1; ΔH 212.6 - 189.9 = 22.7 kcal/mol